Bond dissociation enthalpies (calculated, isolated molecules, 298.15 K, ±0.02 eV):

**COCOCC(C)(C)C**

{"bond": "C-H", "radicals_formed": "[CH2]C(C)(C)COCOC + hydrogen atom ([H])", "bond_dissociation_enthalpy_ev": 4.447}
{"bond": "C-H", "radicals_formed": "CO[CH]OCC(C)(C)C + hydrogen atom ([H])", "bond_dissociation_enthalpy_ev": 4.214}
{"bond": "C-H", "radicals_formed": "[CH2]OCOCC(C)(C)C + hydrogen atom ([H])", "bond_dissociation_enthalpy_ev": 4.206}
{"bond": "C-H", "radicals_formed": "COCO[CH]C(C)(C)C + hydrogen atom ([H])", "bond_dissociation_enthalpy_ev": 4.184}
{"bond": "C-O", "radicals_formed": "methoxy radical (C[O]) + [CH2]OCC(C)(C)C", "bond_dissociation_enthalpy_ev": 3.851}
{"bond": "C-C", "radicals_formed": "COCOC[C](C)C + methyl radical ([CH3])", "bond_dissociation_enthalpy_ev": 3.842}
{"bond": "C-O", "radicals_formed": "[CH2]OC + CC(C)(C)C[O]", "bond_dissociation_enthalpy_ev": 3.829}
{"bond": "C-O", "radicals_formed": "COC[O] + [CH2]C(C)(C)C", "bond_dissociation_enthalpy_ev": 3.757}
{"bond": "C-C", "radicals_formed": "[CH2]OCOC + tert-butyl radical (C[C](C)C)", "bond_dissociation_enthalpy_ev": 3.709}
{"bond": "C-O", "radicals_formed": "methyl radical ([CH3]) + CC(C)(C)COC[O]", "bond_dissociation_enthalpy_ev": 3.615}

**COCOCC(C)=O**

{"bond": "C-H", "radicals_formed": "[CH2]OCOCC(C)=O + hydrogen atom ([H])", "bond_dissociation_enthalpy_ev": 4.215}
{"bond": "C-H", "radicals_formed": "CO[CH]OCC(C)=O + hydrogen atom ([H])", "bond_dissociation_enthalpy_ev": 4.215}
{"bond": "C-H", "radicals_formed": "[CH2]C(=O)COCOC + hydrogen atom ([H])", "bond_dissociation_enthalpy_ev": 4.146}
{"bond": "C-O", "radicals_formed": "methoxy radical (C[O]) + [CH2]OCC(C)=O", "bond_dissociation_enthalpy_ev": 3.863}
{"bond": "C-O", "radicals_formed": "[CH2]OC + CC(=O)C[O]", "bond_dissociation_enthalpy_ev": 3.808}
{"bond": "C-H", "radicals_formed": "COCO[CH]C(C)=O + hydrogen atom ([H])", "bond_dissociation_enthalpy_ev": 3.686}
{"bond": "C-C", "radicals_formed": "COCOC[C]=O + methyl radical ([CH3])", "bond_dissociation_enthalpy_ev": 3.663}
{"bond": "C-O", "radicals_formed": "methyl radical ([CH3]) + CC(=O)COC[O]", "bond_dissociation_enthalpy_ev": 3.577}
{"bond": "C-C", "radicals_formed": "[CH2]OCOC + acetyl radical (C[C]=O)", "bond_dissociation_enthalpy_ev": 3.444}
{"bond": "C-O", "radicals_formed": "COC[O] + [CH2]C(C)=O", "bond_dissociation_enthalpy_ev": 3.372}

**COCOCC(F)(F)F**

{"bond": "C-F", "radicals_formed": "COCOC[C](F)F + fluorine atom ([F])", "bond_dissociation_enthalpy_ev": 5.514}
{"bond": "C-H", "radicals_formed": "CO[CH]OCC(F)(F)F + hydrogen atom ([H])", "bond_dissociation_enthalpy_ev": 4.236}
{"bond": "C-H", "radicals_formed": "[CH2]OCOCC(F)(F)F + hydrogen atom ([H])", "bond_dissociation_enthalpy_ev": 4.229}
{"bond": "C-H", "radicals_formed": "COCO[CH]C(F)(F)F + hydrogen atom ([H])", "bond_dissociation_enthalpy_ev": 4.190}
{"bond": "C-C", "radicals_formed": "[CH2]OCOC + F[C](F)F", "bond_dissociation_enthalpy_ev": 4.135}
{"bond": "C-O", "radicals_formed": "methoxy radical (C[O]) + [CH2]OCC(F)(F)F", "bond_dissociation_enthalpy_ev": 3.908}
{"bond": "C-O", "radicals_formed": "[CH2]OC + [O]CC(F)(F)F", "bond_dissociation_enthalpy_ev": 3.893}
{"bond": "C-O", "radicals_formed": "COC[O] + [CH2]C(F)(F)F", "bond_dissociation_enthalpy_ev": 3.676}
{"bond": "C-O", "radicals_formed": "methyl radical ([CH3]) + [O]COCC(F)(F)F", "bond_dissociation_enthalpy_ev": 3.614}

**COCOCC(F)F**

{"bond": "C-F", "radicals_formed": "COCOC[CH]F + fluorine atom ([F])", "bond_dissociation_enthalpy_ev": 5.234}
{"bond": "C-H", "radicals_formed": "COCOC[C](F)F + hydrogen atom ([H])", "bond_dissociation_enthalpy_ev": 4.431}
{"bond": "C-H", "radicals_formed": "CO[CH]OCC(F)F + hydrogen atom ([H])", "bond_dissociation_enthalpy_ev": 4.245}
{"bond": "C-H", "radicals_formed": "[CH2]OCOCC(F)F + hydrogen atom ([H])", "bond_dissociation_enthalpy_ev": 4.224}
{"bond": "C-H", "radicals_formed": "COCO[CH]C(F)F + hydrogen atom ([H])", "bond_dissociation_enthalpy_ev": 4.172}
{"bond": "C-C", "radicals_formed": "[CH2]OCOC + F[CH]F", "bond_dissociation_enthalpy_ev": 3.959}
{"bond": "C-O", "radicals_formed": "methoxy radical (C[O]) + [CH2]OCC(F)F", "bond_dissociation_enthalpy_ev": 3.889}
{"bond": "C-O", "radicals_formed": "[CH2]OC + [O]CC(F)F", "bond_dissociation_enthalpy_ev": 3.887}
{"bond": "C-O", "radicals_formed": "COC[O] + [CH2]C(F)F", "bond_dissociation_enthalpy_ev": 3.699}
{"bond": "C-O", "radicals_formed": "methyl radical ([CH3]) + [O]COCC(F)F", "bond_dissociation_enthalpy_ev": 3.614}

**COCOCC1CCC1**

{"bond": "C-H", "radicals_formed": "COCOCC1[CH]CC1 + hydrogen atom ([H])", "bond_dissociation_enthalpy_ev": 4.356}
{"bond": "C-H", "radicals_formed": "COCOCC1C[CH]C1 + hydrogen atom ([H])", "bond_dissociation_enthalpy_ev": 4.332}
{"bond": "C-H", "radicals_formed": "COCOC[C]1CCC1 + hydrogen atom ([H])", "bond_dissociation_enthalpy_ev": 4.313}
{"bond": "C-H", "radicals_formed": "CO[CH]OCC1CCC1 + hydrogen atom ([H])", "bond_dissociation_enthalpy_ev": 4.221}
{"bond": "C-H", "radicals_formed": "[CH2]OCOCC1CCC1 + hydrogen atom ([H])", "bond_dissociation_enthalpy_ev": 4.208}
{"bond": "C-H", "radicals_formed": "COCO[CH]C1CCC1 + hydrogen atom ([H])", "bond_dissociation_enthalpy_ev": 4.113}
{"bond": "C-O", "radicals_formed": "methoxy radical (C[O]) + [CH2]OCC1CCC1", "bond_dissociation_enthalpy_ev": 3.856}
{"bond": "C-C", "radicals_formed": "[CH2]OCOC + [CH]1CCC1", "bond_dissociation_enthalpy_ev": 3.833}
{"bond": "C-O", "radicals_formed": "[CH2]OC + [O]CC1CCC1", "bond_dissociation_enthalpy_ev": 3.833}
{"bond": "C-O", "radicals_formed": "COC[O] + [CH2]C1CCC1", "bond_dissociation_enthalpy_ev": 3.667}
{"bond": "C-O", "radicals_formed": "methyl radical ([CH3]) + [O]COCC1CCC1", "bond_dissociation_enthalpy_ev": 3.612}

**COCOCC=O**

{"bond": "C-H", "radicals_formed": "[CH2]OCOCC=O + hydrogen atom ([H])", "bond_dissociation_enthalpy_ev": 4.219}
{"bond": "C-H", "radicals_formed": "CO[CH]OCC=O + hydrogen atom ([H])", "bond_dissociation_enthalpy_ev": 4.189}
{"bond": "C-O", "radicals_formed": "methoxy radical (C[O]) + [CH2]OCC=O", "bond_dissociation_enthalpy_ev": 3.858}
{"bond": "C-O", "radicals_formed": "[CH2]OC + [O]CC=O", "bond_dissociation_enthalpy_ev": 3.852}
{"bond": "C-H", "radicals_formed": "COCOC[C]=O + hydrogen atom ([H])", "bond_dissociation_enthalpy_ev": 3.846}
{"bond": "C-H", "radicals_formed": "COCO[CH]C=O + hydrogen atom ([H])", "bond_dissociation_enthalpy_ev": 3.630}
{"bond": "C-O", "radicals_formed": "methyl radical ([CH3]) + [O]COCC=O", "bond_dissociation_enthalpy_ev": 3.573}
{"bond": "C-C", "radicals_formed": "[CH2]OCOC + formyl radical ([CH]=O)", "bond_dissociation_enthalpy_ev": 3.420}
{"bond": "C-O", "radicals_formed": "COC[O] + [CH2]C=O", "bond_dissociation_enthalpy_ev": 3.293}

**COCOCCC(=O)O**

{"bond": "C-O", "radicals_formed": "COCOCC[C]=O + hydroxyl radical ([OH])", "bond_dissociation_enthalpy_ev": 4.769}
{"bond": "O-H", "radicals_formed": "COCOCCC([O])=O + hydrogen atom ([H])", "bond_dissociation_enthalpy_ev": 4.762}
{"bond": "C-H", "radicals_formed": "CO[CH]OCCC(=O)O + hydrogen atom ([H])", "bond_dissociation_enthalpy_ev": 4.257}
{"bond": "C-H", "radicals_formed": "[CH2]OCOCCC(=O)O + hydrogen atom ([H])", "bond_dissociation_enthalpy_ev": 4.235}
{"bond": "C-H", "radicals_formed": "COCO[CH]CC(=O)O + hydrogen atom ([H])", "bond_dissociation_enthalpy_ev": 4.170}
{"bond": "C-H", "radicals_formed": "COCOC[CH]C(=O)O + hydrogen atom ([H])", "bond_dissociation_enthalpy_ev": 4.170}
{"bond": "C-C", "radicals_formed": "[CH2]COCOC + O=[C]O", "bond_dissociation_enthalpy_ev": 4.083}
{"bond": "C-O", "radicals_formed": "[CH2]OC + [O]CCC(=O)O", "bond_dissociation_enthalpy_ev": 3.903}
{"bond": "C-O", "radicals_formed": "methoxy radical (C[O]) + [CH2]OCCC(=O)O", "bond_dissociation_enthalpy_ev": 3.894}
{"bond": "C-O", "radicals_formed": "COC[O] + [CH2]CC(=O)O", "bond_dissociation_enthalpy_ev": 3.724}
{"bond": "C-C", "radicals_formed": "[CH2]OCOC + [CH2]C(=O)O", "bond_dissociation_enthalpy_ev": 3.666}
{"bond": "C-O", "radicals_formed": "methyl radical ([CH3]) + [O]COCCC(=O)O", "bond_dissociation_enthalpy_ev": 3.628}

**COCOCCC(C)=O**

{"bond": "C-H", "radicals_formed": "CO[CH]OCCC(C)=O + hydrogen atom ([H])", "bond_dissociation_enthalpy_ev": 4.228}
{"bond": "C-H", "radicals_formed": "[CH2]OCOCCC(C)=O + hydrogen atom ([H])", "bond_dissociation_enthalpy_ev": 4.193}
{"bond": "C-H", "radicals_formed": "[CH2]C(=O)CCOCOC + hydrogen atom ([H])", "bond_dissociation_enthalpy_ev": 4.185}
{"bond": "C-H", "radicals_formed": "COCO[CH]CC(C)=O + hydrogen atom ([H])", "bond_dissociation_enthalpy_ev": 4.169}
{"bond": "C-H", "radicals_formed": "COCOC[CH]C(C)=O + hydrogen atom ([H])", "bond_dissociation_enthalpy_ev": 4.084}
{"bond": "C-O", "radicals_formed": "[CH2]OC + CC(=O)CC[O]", "bond_dissociation_enthalpy_ev": 3.872}
{"bond": "C-O", "radicals_formed": "methoxy radical (C[O]) + [CH2]OCCC(C)=O", "bond_dissociation_enthalpy_ev": 3.858}
{"bond": "C-O", "radicals_formed": "COC[O] + [CH2]CC(C)=O", "bond_dissociation_enthalpy_ev": 3.698}
{"bond": "C-C", "radicals_formed": "COCOCC[C]=O + methyl radical ([CH3])", "bond_dissociation_enthalpy_ev": 3.667}
{"bond": "C-C", "radicals_formed": "[CH2]COCOC + acetyl radical (C[C]=O)", "bond_dissociation_enthalpy_ev": 3.656}
{"bond": "C-O", "radicals_formed": "methyl radical ([CH3]) + CC(=O)CCOC[O]", "bond_dissociation_enthalpy_ev": 3.586}
{"bond": "C-C", "radicals_formed": "[CH2]OCOC + [CH2]C(C)=O", "bond_dissociation_enthalpy_ev": 3.557}